Electron affinities of radicals, computed (gas phase, 298.15 K, machine-learned potential, ±2 kJ/mol)

| radical | anion | electron affinity (kJ/mol) |
| --- | --- | --- |
| [NH]Cc1ccnc(-c2ccccc2)c1 | [NH-]Cc1ccnc(-c2ccccc2)c1 | 127.3 |
| [NH]Cc1ccnc(C(F)(F)F)c1 | [NH-]Cc1ccnc(C(F)(F)F)c1 | 148.3 |